Proton affinities (calculated, gas phase, 298.15 K, ±2 kJ/mol)

Cc1ccnc(-c2ccccc2)c1

ion formed: atom; proton affinity (kJ/mol)
Cc1cc[nH+]c(-c2ccccc2)c1: N; 971.0

Cc1ccnc(C#N)c1

Cc1cc[nH+]c(C#N)c1: N; 890.3
Cc1ccnc(C#[NH+])c1: N; 808.2

Cc1ccnc(C(C)(C)C)c1

Cc1cc[nH+]c(C(C)(C)C)c1: N; 974.5

Cc1ccnc(C(N)=O)c1

Cc1cc[nH+]c(C(N)=O)c1: N; 935.2
Cc1ccnc(C(N)=[OH+])c1: O; 904.8

Cc1ccnc(C2CC2)c1

Cc1cc[nH+]c(C2CC2)c1: N; 973.9

Cc1ccnc(CN)c1

Cc1cc[nH+]c(CN)c1: N; 992.8
Cc1ccnc(C[NH3+])c1: N; 962.5

Cc1ccnc(CO)c1

Cc1cc[nH+]c(CO)c1: N; 966.4

Cc1ccnc(F)c1

Cc1cc[nH+]c(F)c1: N; 902.9

Cc1ccnc(N(C)C)c1

Cc1cc[nH+]c(N(C)C)c1: N; 987.9
Cc1ccnc([NH+](C)C)c1: N; 942.4

Cc1ccnc(N)c1

Cc1cc[nH+]c(N)c1: N; 963.8
Cc1ccnc([NH3+])c1: N; 881.2